Enthalpies of isomers (computed, isolated molecules, 298.15 K, machine-learned potential, ±0.3 kcal/mol)

**C13H15NO3S**

{"isomer": "C[S@](=O)[C@@H]1CCC=C[C@H]1c1ccc([N+](=O)[O-])cc1", "relative_enthalpy_kcal_per_mol": 0.0}
{"isomer": "C[S@](=O)[C@H]1CCC=C[C@H]1c1ccc([N+](=O)[O-])cc1", "relative_enthalpy_kcal_per_mol": 1.5}
{"isomer": "C[S@](=O)[C@@H]1CCC=C[C@@H]1c1ccc([N+](=O)[O-])cc1", "relative_enthalpy_kcal_per_mol": 0.3}
{"isomer": "C[S@](=O)[C@H]1CCC=C[C@@H]1c1ccc([N+](=O)[O-])cc1", "relative_enthalpy_kcal_per_mol": 0.2}

**C18H25N3O2**

{"isomer": "N#C[C@H]1C[C@H]2NC[C@@H](C(=O)O)[C@@H]2CC[C@H]1CCCc1ccc[nH]1", "relative_enthalpy_kcal_per_mol": 1.8}
{"isomer": "N#C[C@H]1C[C@@H]2NC[C@H](C(=O)O)[C@H]2CC[C@H]1CCCc1ccc[nH]1", "relative_enthalpy_kcal_per_mol": 0.7}
{"isomer": "N#C[C@H]1C[C@@H]2NC[C@H](C(=O)O)[C@H]2CC[C@@H]1CCCc1ccc[nH]1", "relative_enthalpy_kcal_per_mol": 0.0}
{"isomer": "N#C[C@H]1C[C@@H]2NC[C@H](C(=O)O)[C@@H]2CC[C@H]1CCCc1ccc[nH]1", "relative_enthalpy_kcal_per_mol": 0.2}